**Electron affinities of radicals (computed, gas phase, 298.15 K, machine-learned potential, ±2 kJ/mol)**

{"radical": "O=C([N]CO)NCc1ccccc1", "anion": "O=C([N-]CO)NCc1ccccc1", "electron_affinity_kj_per_mol": 276.4}
{"radical": "[O]CNC(=O)NCc1ccccc1", "anion": "O=C(NC[O-])NCc1ccccc1", "electron_affinity_kj_per_mol": 290.2}
{"radical": "O=C([N]Cc1ccccc1)NCO", "anion": "O=C([N-]Cc1ccccc1)NCO", "electron_affinity_kj_per_mol": 281.8}
{"radical": "[NH]Cc1nc(C(F)(F)F)cs1", "anion": "[NH-]Cc1nc(C(F)(F)F)cs1", "electron_affinity_kj_per_mol": 167.1}
{"radical": "[CH2]S(=O)(=O)c1ncnc(Cl)c1OC", "anion": "[CH2-]S(=O)(=O)c1ncnc(Cl)c1OC", "electron_affinity_kj_per_mol": 274.5}
{"radical": "N#Cc1nccc([S])n1", "anion": "N#Cc1nccc([S-])n1", "electron_affinity_kj_per_mol": 353.2}
{"radical": "[NH]CC=CC=CCO", "anion": "[NH-]CC=CC=CCO", "electron_affinity_kj_per_mol": 111.2}
{"radical": "NCC=CC=CC[O]", "anion": "NCC=CC=CC[O-]", "electron_affinity_kj_per_mol": 203.5}